**Calculated molecules in contact (isolated molecules, best geometry found, against the relaxed molecules far apart, from a machine-learned potential, ±0.004 eV)**

pair                                              interaction energy (eV)
F[C@@H]1N[C@@H]1[SiH3] with acetic acid, CC(=O)O  -0.290